# Enthalpies of homolysis of COC(O)(CS)NC(C)=O, computed (gas phase, 298.15 K, ±0.02 eV)

bond	radicals formed	enthalpy of homolysis (eV)
C-S	[CH2]C(O)(NC(C)=O)OC + sulfanyl radical ([SH])	3.454
C-C	CO[C](O)NC(C)=O + [CH2]S	3.631
C-O	methoxy radical (C[O]) + CC(=O)N[C](O)CS	3.791
C-O	methyl radical ([CH3]) + CC(=O)NC([O])(O)CS	3.805
S-H	COC(O)(C[S])NC(C)=O + hydrogen atom ([H])	3.825
C-C	COC(O)(CS)N[C]=O + methyl radical ([CH3])	3.923
C-H	COC(O)([CH]S)NC(C)=O + hydrogen atom ([H])	4.203
C-H	[CH2]OC(O)(CS)NC(C)=O + hydrogen atom ([H])	4.290
C-N	COC([NH])(O)CS + acetyl radical (C[C]=O)	4.304
C-N	CO[C](O)CS + CC([NH])=O	4.320
C-H	[CH2]C(=O)NC(O)(CS)OC + hydrogen atom ([H])	4.358
C-O	CO[C](CS)NC(C)=O + hydroxyl radical ([OH])	4.462
N-H	COC(O)(CS)[N]C(C)=O + hydrogen atom ([H])	4.825
O-H	COC([O])(CS)NC(C)=O + hydrogen atom ([H])	4.924